Computed bonds broken and formed (isolated molecules, 298.15 K, bond dissociation enthalpies in kJ/mol, ±2 kJ/mol)

COCN(C)[N+](=O)[O-] + chloromethane (CCl) → dimethyl ether (COC) + CN(CCl)[N+](=O)[O-]; broken O-C in COCN(C)[N+](=O)[O-] 341, C-Cl in chloromethane (CCl) 350; formed O-C in dimethyl ether (COC) 349, C-Cl in CN(CCl)[N+](=O)[O-] 323; ΔH 691 - 672 = 19 kJ/mol

C#CCN=C=N + hydrogen fluoride (F) → N=C=NCF + acetylene (C#C); broken C-C in C#CCN=C=N 483, F-H in hydrogen fluoride (F) 570; formed C-F in N=C=NCF 451, C-H in acetylene (C#C) 557; ΔH 1053 - 1008 = 45 kJ/mol